Conformers of C[Si](C)(C)C[C@@](N)(C#N)[C@H]1CO1, calculated (gas phase, atoms numbered as in the SMILES, hydrogens last, from a machine-learned potential, ±0.4 kJ/mol):

{"conformer": "1", "shape": "C1-Si2-C5-C6 47°; Si2-C5-C6-N7 172°; C5-C6-N7-H24 170°; C5-C6-C10-C11 -151°", "delta_e_kj_per_mol": 0.0}
{"conformer": "2", "shape": "C1-Si2-C5-C6 39°; Si2-C5-C6-N7 -75°; C5-C6-N7-H24 176°; C5-C6-C10-C11 -142°", "delta_e_kj_per_mol": 2.5}
{"conformer": "3", "shape": "C1-Si2-C5-C6 44°; Si2-C5-C6-N7 171°; C5-C6-N7-H24 60°; C5-C6-C10-C11 86°", "delta_e_kj_per_mol": 2.5}
{"conformer": "4", "shape": "C1-Si2-C5-C6 -171°; Si2-C5-C6-N7 -57°; C5-C6-N7-H24 -175°; C5-C6-C10-C11 89°", "delta_e_kj_per_mol": 3.3}
{"conformer": "5", "shape": "C1-Si2-C5-C6 48°; Si2-C5-C6-N7 45°; C5-C6-N7-H24 55°; C5-C6-C10-C11 -137°", "delta_e_kj_per_mol": 4.6}